Proton affinities (calculated, gas phase, 298.15 K, ±0.5 kcal/mol)

FC(F)(F)c1ccnc(S)n1

| ion formed | atom | proton affinity (kcal/mol) |
| --- | --- | --- |
| FC(F)(F)c1cc[nH+]c(S)n1 | N | 205.2 |
| FC(F)(F)c1ccnc(S)[nH+]1 | N | 203.8 |
| FC(F)(F)c1ccnc([SH2+])n1 | S | 176.8 |

FC(F)(F)c1nccc(Br)n1

| ion formed | atom | proton affinity (kcal/mol) |
| --- | --- | --- |
| FC(F)(F)c1nc(Br)cc[nH+]1 | N | 202.2 |
| FC(F)(F)c1nccc(Br)[nH+]1 | N | 199.9 |

Fc1nccc(-c2ccccc2)n1

| ion formed | atom | proton affinity (kcal/mol) |
| --- | --- | --- |
| Fc1nc(-c2ccccc2)cc[nH+]1 | N | 214.0 |
| Fc1nccc(-c2ccccc2)[nH+]1 | N | 211.9 |

Fc1nccc(Br)n1

| ion formed | atom | proton affinity (kcal/mol) |
| --- | --- | --- |
| Fc1nc(Br)cc[nH+]1 | N | 201.6 |
| Fc1nccc(Br)[nH+]1 | N | 199.0 |

Fc1nccc(C(F)(F)F)n1

| ion formed | atom | proton affinity (kcal/mol) |
| --- | --- | --- |
| Fc1nc(C(F)(F)F)cc[nH+]1 | N | 194.6 |
| Fc1nccc(C(F)(F)F)[nH+]1 | N | 193.5 |

Fc1nccc(Cc2ccccc2)n1

| ion formed | atom | proton affinity (kcal/mol) |
| --- | --- | --- |
| Fc1nccc(Cc2ccccc2)[nH+]1 | N | 214.6 |
| Fc1nc(Cc2ccccc2)cc[nH+]1 | N | 211.1 |

Fc1nccc(Cl)n1

| ion formed | atom | proton affinity (kcal/mol) |
| --- | --- | --- |
| Fc1nc(Cl)cc[nH+]1 | N | 201.0 |
| Fc1nccc(Cl)[nH+]1 | N | 197.7 |

N#Cc1ccnc(Br)n1

| ion formed | atom | proton affinity (kcal/mol) |
| --- | --- | --- |
| N#Cc1cc[nH+]c(Br)n1 | N | 198.6 |
| N#Cc1ccnc(Br)[nH+]1 | N | 196.8 |
| [NH+]#Cc1ccnc(Br)n1 | N | 180.3 |

N#Cc1ccnc(C#N)n1

| ion formed | atom | proton affinity (kcal/mol) |
| --- | --- | --- |
| N#Cc1cc[nH+]c(C#N)n1 | N | 188.8 |
| N#Cc1ccnc(C#N)[nH+]1 | N | 186.7 |
| N#Cc1ccnc(C#[NH+])n1 | N | 180.8 |
| N#Cc1nccc(C#[NH+])n1 | N | 175.1 |

N#Cc1ccnc(C(=O)O)n1

| ion formed | atom | proton affinity (kcal/mol) |
| --- | --- | --- |
| N#Cc1ccnc(C(=O)O)[nH+]1 | N | 200.6 |
| N#Cc1cc[nH+]c(C(=O)O)n1 | N | 199.7 |
| N#Cc1ccnc(C(O)=[OH+])n1 | O | 195.3 |
| [NH+]#Cc1ccnc(C(=O)O)n1 | N | 179.5 |
| N#Cc1ccnc(C(=O)[OH2+])n1 | O | 172.5 |

N#Cc1ccnc(C(F)(F)F)n1

| ion formed | atom | proton affinity (kcal/mol) |
| --- | --- | --- |
| N#Cc1cc[nH+]c(C(F)(F)F)n1 | N | 193.2 |
| N#Cc1ccnc(C(F)(F)F)[nH+]1 | N | 191.2 |
| [NH+]#Cc1ccnc(C(F)(F)F)n1 | N | 177.2 |